Bond lengths and angles, calculated (isolated molecules, atoms numbered as in the SMILES, hydrogens last)

**Cc1cc[nH]c(=O)c1**

{"bond": "C1-C2", "length_angstrom": 1.499}
{"bond": "C2:C3", "length_angstrom": 1.432}
{"bond": "C3:C4", "length_angstrom": 1.353}
{"bond": "C4:N5", "length_angstrom": 1.363}
{"bond": "N5:C6", "length_angstrom": 1.393}
{"bond": "C6=O7", "length_angstrom": 1.222}
{"bond": "C6:C8", "length_angstrom": 1.448}
{"bond": "C8:C2", "length_angstrom": 1.361}
{"bond": "C1-H9", "length_angstrom": 1.090}
{"bond": "C1-H10", "length_angstrom": 1.087}
{"bond": "C1-H11", "length_angstrom": 1.090}
{"bond": "C3-H12", "length_angstrom": 1.079}
{"bond": "C4-H13", "length_angstrom": 1.079}
{"bond": "N5-H14", "length_angstrom": 1.007}
{"bond": "C8-H15", "length_angstrom": 1.080}

{"angle": "C1-C2-C3", "value_degrees": 118.8}
{"angle": "C1-C2-C8", "value_degrees": 121.6}
{"angle": "C3-C2-C8", "value_degrees": 119.6}
{"angle": "C2-C3-C4", "value_degrees": 118.9}
{"angle": "C3-C4-N5", "value_degrees": 120.6}
{"angle": "C4-N5-C6", "value_degrees": 124.8}
{"angle": "N5-C6-O7", "value_degrees": 120.2}
{"angle": "N5-C6-C8", "value_degrees": 113.6}
{"angle": "O7-C6-C8", "value_degrees": 126.2}
{"angle": "C6-C8-C2", "value_degrees": 122.5}

**CCO/C=C/Cc1ccccc1**

{"bond": "C1-C2", "length_angstrom": 1.508}
{"bond": "C2-O3", "length_angstrom": 1.420}
{"bond": "O3-C4", "length_angstrom": 1.354}
{"bond": "C4=C5", "length_angstrom": 1.336}
{"bond": "C5-C6", "length_angstrom": 1.502}
{"bond": "C6-C7", "length_angstrom": 1.509}
{"bond": "C7:C8", "length_angstrom": 1.395}
{"bond": "C8:C9", "length_angstrom": 1.389}
{"bond": "C9:C10", "length_angstrom": 1.392}
{"bond": "C10:C11", "length_angstrom": 1.389}
{"bond": "C11:C12", "length_angstrom": 1.392}
{"bond": "C12:C7", "length_angstrom": 1.393}
{"bond": "C1-H13", "length_angstrom": 1.088}
{"bond": "C1-H14", "length_angstrom": 1.088}
{"bond": "C1-H15", "length_angstrom": 1.089}
{"bond": "C2-H16", "length_angstrom": 1.093}
{"bond": "C2-H17", "length_angstrom": 1.094}
{"bond": "C4-H18", "length_angstrom": 1.082}
{"bond": "C5-H19", "length_angstrom": 1.081}
{"bond": "C6-H20", "length_angstrom": 1.092}
{"bond": "C6-H21", "length_angstrom": 1.092}
{"bond": "C8-H22", "length_angstrom": 1.083}
{"bond": "C9-H23", "length_angstrom": 1.081}
{"bond": "C10-H24", "length_angstrom": 1.081}
{"bond": "C11-H25", "length_angstrom": 1.081}
{"bond": "C12-H26", "length_angstrom": 1.083}

{"angle": "C1-C2-O3", "value_degrees": 107.8}
{"angle": "C2-O3-C4", "value_degrees": 115.9}
{"angle": "O3-C4-C5", "value_degrees": 128.0}
{"angle": "C4-C5-C6", "value_degrees": 121.6}
{"angle": "C5-C6-C7", "value_degrees": 112.1}
{"angle": "C6-C7-C8", "value_degrees": 120.5}
{"angle": "C6-C7-C12", "value_degrees": 120.8}
{"angle": "C8-C7-C12", "value_degrees": 118.7}
{"angle": "C7-C8-C9", "value_degrees": 120.7}
{"angle": "C8-C9-C10", "value_degrees": 120.1}
{"angle": "C9-C10-C11", "value_degrees": 119.6}
{"angle": "C10-C11-C12", "value_degrees": 120.0}
{"angle": "C11-C12-C7", "value_degrees": 120.8}

**CCO/C=C\Cc1ccccc1**

{"bond": "C1-C2", "length_angstrom": 1.507}
{"bond": "C2-O3", "length_angstrom": 1.423}
{"bond": "O3-C4", "length_angstrom": 1.362}
{"bond": "C4=C5", "length_angstrom": 1.333}
{"bond": "C5-C6", "length_angstrom": 1.500}
{"bond": "C6-C7", "length_angstrom": 1.511}
{"bond": "C7:C8", "length_angstrom": 1.397}
{"bond": "C8:C9", "length_angstrom": 1.388}
{"bond": "C9:C10", "length_angstrom": 1.393}
{"bond": "C10:C11", "length_angstrom": 1.389}
{"bond": "C11:C12", "length_angstrom": 1.393}
{"bond": "C12:C7", "length_angstrom": 1.392}
{"bond": "C1-H13", "length_angstrom": 1.089}
{"bond": "C1-H14", "length_angstrom": 1.088}
{"bond": "C1-H15", "length_angstrom": 1.088}
{"bond": "C2-H16", "length_angstrom": 1.094}
{"bond": "C2-H17", "length_angstrom": 1.093}
{"bond": "C4-H18", "length_angstrom": 1.084}
{"bond": "C5-H19", "length_angstrom": 1.081}
{"bond": "C6-H20", "length_angstrom": 1.091}
{"bond": "C6-H21", "length_angstrom": 1.090}
{"bond": "C8-H22", "length_angstrom": 1.083}
{"bond": "C9-H23", "length_angstrom": 1.081}
{"bond": "C10-H24", "length_angstrom": 1.081}
{"bond": "C11-H25", "length_angstrom": 1.081}
{"bond": "C12-H26", "length_angstrom": 1.083}

{"angle": "C1-C2-O3", "value_degrees": 107.9}
{"angle": "C2-O3-C4", "value_degrees": 114.1}
{"angle": "O3-C4-C5", "value_degrees": 122.1}
{"angle": "C4-C5-C6", "value_degrees": 124.1}
{"angle": "C5-C6-C7", "value_degrees": 112.2}
{"angle": "C6-C7-C8", "value_degrees": 119.9}
{"angle": "C6-C7-C12", "value_degrees": 121.4}
{"angle": "C8-C7-C12", "value_degrees": 118.7}
{"angle": "C7-C8-C9", "value_degrees": 120.7}
{"angle": "C8-C9-C10", "value_degrees": 120.2}
{"angle": "C9-C10-C11", "value_degrees": 119.6}
{"angle": "C10-C11-C12", "value_degrees": 120.1}
{"angle": "C11-C12-C7", "value_degrees": 120.8}

**C[C@H]1CCC[C@H](C2CC2)C1**

{"bond": "C1-C2", "length_angstrom": 1.521}
{"bond": "C2-C3", "length_angstrom": 1.526}
{"bond": "C3-C4", "length_angstrom": 1.525}
{"bond": "C4-C5", "length_angstrom": 1.526}
{"bond": "C5-C6", "length_angstrom": 1.531}
{"bond": "C6-C7", "length_angstrom": 1.511}
{"bond": "C7-C8", "length_angstrom": 1.501}
{"bond": "C8-C9", "length_angstrom": 1.507}
{"bond": "C6-C10", "length_angstrom": 1.531}
{"bond": "C10-C2", "length_angstrom": 1.528}
{"bond": "C9-C7", "length_angstrom": 1.501}
{"bond": "C1-H11", "length_angstrom": 1.092}
{"bond": "C1-H12", "length_angstrom": 1.090}
{"bond": "C1-H13", "length_angstrom": 1.090}
{"bond": "C2-H14", "length_angstrom": 1.095}
{"bond": "C3-H15", "length_angstrom": 1.092}
{"bond": "C3-H16", "length_angstrom": 1.096}
{"bond": "C4-H17", "length_angstrom": 1.093}
{"bond": "C4-H18", "length_angstrom": 1.091}
{"bond": "C5-H19", "length_angstrom": 1.094}
{"bond": "C5-H20", "length_angstrom": 1.092}
{"bond": "C6-H21", "length_angstrom": 1.096}
{"bond": "C7-H22", "length_angstrom": 1.082}
{"bond": "C8-H23", "length_angstrom": 1.079}
{"bond": "C8-H24", "length_angstrom": 1.081}
{"bond": "C9-H25", "length_angstrom": 1.079}
{"bond": "C9-H26", "length_angstrom": 1.081}
{"bond": "C10-H27", "length_angstrom": 1.093}
{"bond": "C10-H28", "length_angstrom": 1.096}

{"angle": "C1-C2-C3", "value_degrees": 111.3}
{"angle": "C1-C2-C10", "value_degrees": 110.8}
{"angle": "C3-C2-C10", "value_degrees": 109.9}
{"angle": "C2-C3-C4", "value_degrees": 111.8}
{"angle": "C3-C4-C5", "value_degrees": 110.9}
{"angle": "C4-C5-C6", "value_degrees": 112.1}
{"angle": "C5-C6-C7", "value_degrees": 112.0}
{"angle": "C5-C6-C10", "value_degrees": 110.2}
{"angle": "C7-C6-C10", "value_degrees": 112.0}
{"angle": "C6-C7-C8", "value_degrees": 118.7}
{"angle": "C6-C7-C9", "value_degrees": 118.7}
{"angle": "C8-C7-C9", "value_degrees": 60.3}
{"angle": "C7-C8-C9", "value_degrees": 59.9}
{"angle": "C8-C9-C7", "value_degrees": 59.9}

**CS(=O)(=O)CC(=O)NCOC(F)(F)F**

{"bond": "C1-S2", "length_angstrom": 1.763}
{"bond": "S2=O3", "length_angstrom": 1.429}
{"bond": "S2=O4", "length_angstrom": 1.439}
{"bond": "S2-C5", "length_angstrom": 1.782}
{"bond": "C5-C6", "length_angstrom": 1.520}
{"bond": "C6=O7", "length_angstrom": 1.213}
{"bond": "C6-N8", "length_angstrom": 1.366}
{"bond": "N8-C9", "length_angstrom": 1.421}
{"bond": "C9-O10", "length_angstrom": 1.444}
{"bond": "O10-C11", "length_angstrom": 1.339}
{"bond": "C11-F12", "length_angstrom": 1.342}
{"bond": "C11-F13", "length_angstrom": 1.319}
{"bond": "C11-F14", "length_angstrom": 1.337}
{"bond": "C1-H15", "length_angstrom": 1.088}
{"bond": "C1-H16", "length_angstrom": 1.086}
{"bond": "C1-H17", "length_angstrom": 1.088}
{"bond": "C5-H18", "length_angstrom": 1.086}
{"bond": "C5-H19", "length_angstrom": 1.091}
{"bond": "N8-H20", "length_angstrom": 1.011}
{"bond": "C9-H21", "length_angstrom": 1.082}
{"bond": "C9-H22", "length_angstrom": 1.086}

{"angle": "C1-S2-O3", "value_degrees": 109.0}
{"angle": "C1-S2-O4", "value_degrees": 108.2}
{"angle": "C1-S2-C5", "value_degrees": 103.9}
{"angle": "O3-S2-O4", "value_degrees": 119.9}
{"angle": "O3-S2-C5", "value_degrees": 107.7}
{"angle": "O4-S2-C5", "value_degrees": 107.1}
{"angle": "S2-C5-C6", "value_degrees": 114.8}
{"angle": "C5-C6-O7", "value_degrees": 120.9}
{"angle": "C5-C6-N8", "value_degrees": 115.4}
{"angle": "O7-C6-N8", "value_degrees": 123.7}
{"angle": "C6-N8-C9", "value_degrees": 119.6}
{"angle": "N8-C9-O10", "value_degrees": 112.2}
{"angle": "C9-O10-C11", "value_degrees": 115.0}
{"angle": "O10-C11-F12", "value_degrees": 112.4}

**C=CC[C@H](O)[C@H](O)c1ccc(OC)cc1**

{"bond": "C1=C2", "length_angstrom": 1.332}
{"bond": "C2-C3", "length_angstrom": 1.497}
{"bond": "C3-C4", "length_angstrom": 1.518}
{"bond": "C4-O5", "length_angstrom": 1.415}
{"bond": "C4-C6", "length_angstrom": 1.531}
{"bond": "C6-O7", "length_angstrom": 1.431}
{"bond": "C6-C8", "length_angstrom": 1.505}
{"bond": "C8:C9", "length_angstrom": 1.401}
{"bond": "C9:C10", "length_angstrom": 1.382}
{"bond": "C10:C11", "length_angstrom": 1.398}
{"bond": "C11-O12", "length_angstrom": 1.358}
{"bond": "O12-C13", "length_angstrom": 1.414}
{"bond": "C11:C14", "length_angstrom": 1.390}
{"bond": "C14:C15", "length_angstrom": 1.396}
{"bond": "C15:C8", "length_angstrom": 1.388}
{"bond": "C1-H16", "length_angstrom": 1.083}
{"bond": "C1-H17", "length_angstrom": 1.081}
{"bond": "C2-H18", "length_angstrom": 1.086}
{"bond": "C3-H19", "length_angstrom": 1.091}
{"bond": "C3-H20", "length_angstrom": 1.092}
{"bond": "C4-H21", "length_angstrom": 1.097}
{"bond": "O5-H22", "length_angstrom": 0.962}
{"bond": "C6-H23", "length_angstrom": 1.094}
{"bond": "O7-H24", "length_angstrom": 0.959}
{"bond": "C9-H25", "length_angstrom": 1.079}
{"bond": "C10-H26", "length_angstrom": 1.080}
{"bond": "C13-H27", "length_angstrom": 1.085}
{"bond": "C13-H28", "length_angstrom": 1.091}
{"bond": "C13-H29", "length_angstrom": 1.091}
{"bond": "C14-H30", "length_angstrom": 1.079}
{"bond": "C15-H31", "length_angstrom": 1.082}

{"angle": "C1-C2-C3", "value_degrees": 124.5}
{"angle": "C2-C3-C4", "value_degrees": 112.9}
{"angle": "C3-C4-O5", "value_degrees": 107.4}
{"angle": "C3-C4-C6", "value_degrees": 113.5}
{"angle": "O5-C4-C6", "value_degrees": 110.9}
{"angle": "C4-C6-O7", "value_degrees": 104.2}
{"angle": "C4-C6-C8", "value_degrees": 115.2}
{"angle": "O7-C6-C8", "value_degrees": 112.1}
{"angle": "C6-C8-C9", "value_degrees": 122.1}
{"angle": "C6-C8-C15", "value_degrees": 119.8}
{"angle": "C9-C8-C15", "value_degrees": 118.2}
{"angle": "C8-C9-C10", "value_degrees": 120.8}
{"angle": "C9-C10-C11", "value_degrees": 120.3}
{"angle": "C10-C11-O12", "value_degrees": 115.7}